Computed reaction enthalpies from bond strengths (gas phase, 298.15 K, bond dissociation enthalpies in kcal/mol, ±0.5 kcal/mol)

CSc1coc(Br)n1 + ammonia (N) → CSc1coc(N)n1 + hydrogen bromide (Br)
Broken: C-Br in CSc1coc(Br)n1 82.8, N-H in ammonia (N) 107.2
Formed: C-N in CSc1coc(N)n1 115.0, Br-H in hydrogen bromide (Br) 87.2
ΔH = 190.0 - 202.2 = -12.2 kcal/mol

CSc1coc(C=O)n1 + chlorine (ClCl) → O=CCl + CSc1coc(Cl)n1
Broken: C-C in CSc1coc(C=O)n1 101.3, Cl-Cl in chlorine (ClCl) 57.8
Formed: C-Cl in O=CCl 82.9, C-Cl in CSc1coc(Cl)n1 98.9
ΔH = 159.1 - 181.8 = -22.7 kcal/mol

CSc1coc(CO)n1 + chloromethane (CCl) → CSc1coc(C)n1 + OCCl
Broken: C-C in CSc1coc(CO)n1 107.9, C-Cl in chloromethane (CCl) 83.6
Formed: C-C in CSc1coc(C)n1 113.2, C-Cl in OCCl 83.2
ΔH = 191.5 - 196.4 = -4.9 kcal/mol